## Reaction energies (calculated, gas phase, 298.15 K, ±0.8 kcal/mol)

reaction: type, ΔH (kcal/mol)
COC(=O)c1cc(CN)cc(C(N)=O)c1 + water (O) = COC(=O)c1cc(CN)cc(C(=O)O)c1 + ammonia (N): hydrolysis of the C(=O)-N bond, 0.4